Geometry and vibrations, computed (isolated molecules, Å, at the energy minimum)

CSc1nc2ccc(C)cc2[nH]1, C9H10N2S:

Frequencies (harmonic, cm-1): 44, 47, 91, 140, 150, 190, 251, 268, 345, 358, 387, 394, 434, 502, 537, 607, 639, 690, 740, 767, 774, 824, 845, 860, 957, 963, 980, 989, 1005, 1024, 1062, 1144, 1158, 1200, 1246, 1302, 1319, 1358, 1361, 1416, 1418, 1463, 1480, 1484, 1495, 1498, 1508, 1549, 1631, 1676, 3037, 3066, 3102, 3124, 3168, 3173, 3176, 3180, 3207, 3674
Zero-point energy: 109.3 kcal/mol
Entropy at 298.15 K (vibrations below 60 cm^-1 counted as 60): 443.1 J/(mol K)
Rotational constants (GHz): 2.863, 0.419, 0.367

22
C9H10N2S
C 3.31 2.11 -2.30
S 2.97 2.42 -0.57
C 1.63 1.33 -0.37
N 1.11 0.56 -1.29
C 0.08 -0.12 -0.64
C -0.81 -1.07 -1.13
C -1.74 -1.60 -0.26
C -1.81 -1.20 1.10
C -2.83 -1.84 2.00
C -0.92 -0.25 1.59
C 0.01 0.27 0.70
N 1.02 1.21 0.85
H 3.52 1.05 -2.45
H 4.18 2.71 -2.55
H 2.46 2.40 -2.91
H -0.77 -1.38 -2.17
H -2.45 -2.33 -0.61
H -3.78 -1.96 1.50
H -2.50 -2.83 2.33
H -2.99 -1.23 2.89
H -0.97 0.06 2.62
H 1.27 1.69 1.69

COc1ccc(C(F)(F)Br)cc1O, C8H7BrF2O2:

Frequencies (harmonic, cm-1): 19, 53, 93, 151, 161, 218, 243, 254, 292, 300, 325, 360, 394, 451, 463, 474, 530, 584, 604, 611, 680, 740, 778, 810, 852, 899, 942, 969, 1067, 1090, 1150, 1175, 1185, 1209, 1231, 1241, 1292, 1330, 1335, 1391, 1482, 1503, 1506, 1519, 1560, 1648, 1676, 3033, 3106, 3168, 3213, 3214, 3227, 3787
Zero-point energy: 88.0 kcal/mol
Entropy at 298.15 K (vibrations below 60 cm^-1 counted as 60): 463.2 J/(mol K)
Rotational constants (GHz): 1.252, 0.287, 0.275

20
C8H7BrF2O2
C -0.89 -0.47 3.16
O 0.07 -0.94 2.23
C 0.04 -0.40 0.98
C -0.84 0.57 0.54
C -0.75 1.04 -0.77
C 0.22 0.53 -1.62
C 0.31 1.01 -3.03
F 1.58 1.07 -3.45
F -0.21 2.24 -3.17
Br -0.65 -0.17 -4.26
C 1.10 -0.46 -1.18
C 1.01 -0.92 0.11
O 1.87 -1.88 0.55
H -1.90 -0.67 2.81
H -0.77 0.60 3.32
H -0.71 -1.00 4.08
H -1.59 0.98 1.20
H -1.43 1.80 -1.12
H 1.86 -0.87 -1.84
H 1.65 -2.06 1.47

COC(=O)[C@@H]1[C@H]2[C@H](C(=O)O)[C@@H]12, C7H8O4:

Frequencies (harmonic, cm-1): 41, 54, 78, 136, 158, 180, 208, 287, 291, 320, 400, 482, 611, 648, 668, 732, 748, 790, 880, 894, 910, 915, 1000, 1057, 1059, 1076, 1089, 1135, 1137, 1167, 1187, 1210, 1225, 1267, 1312, 1345, 1424, 1464, 1487, 1497, 1508, 1794, 1817, 3068, 3138, 3145, 3151, 3184, 3275, 3285, 3771
Zero-point energy: 91.1 kcal/mol
Entropy at 298.15 K (vibrations below 60 cm^-1 counted as 60): 431.9 J/(mol K)
Rotational constants (GHz): 4.633, 0.454, 0.426

19
C7H8O4
C 1.75 1.74 3.04
O 0.88 0.77 2.45
C 0.80 0.83 1.12
O 1.41 1.62 0.44
C -0.12 -0.21 0.58
C 0.24 -0.77 -0.76
C -1.13 -1.21 -1.17
C -1.35 -1.31 -2.64
O -0.84 -0.61 -3.47
O -2.21 -2.30 -2.94
C -0.88 0.17 -0.65
H 1.70 1.58 4.10
H 2.76 1.61 2.67
H 1.41 2.75 2.79
H -0.59 -0.85 1.33
H 1.15 -0.70 -1.32
H -1.67 -1.93 -0.56
H -2.30 -2.30 -3.90
H -1.02 1.13 -1.12

CO/C(CC1CCC1)=N/CN(C)C, C10H20N2O:

Frequencies (harmonic, cm-1): 15, 30, 56, 84, 90, 119, 160, 174, 196, 219, 244, 259, 284, 307, 330, 392, 408, 437, 466, 553, 572, 645, 709, 775, 803, 848, 868, 896, 917, 937, 970, 987, 1017, 1028, 1069, 1072, 1080, 1091, 1118, 1128, 1146, 1185, 1192, 1199, 1210, 1217, 1225, 1258, 1263, 1268, 1274, 1299, 1309, 1327, 1342, 1371, 1392, 1396, 1436, 1462, 1476, 1482, 1482, 1486, 1489, 1490, 1493, 1499, 1510, 1512, 1518, 1526, 1733, 2980, 2984, 3011, 3049, 3049, 3051, 3052, 3063, 3070, 3073, 3073, 3074, 3107, 3114, 3116, 3116, 3116, 3128, 3134, 3164
Zero-point energy: 186.3 kcal/mol
Entropy at 298.15 K (vibrations below 60 cm^-1 counted as 60): 510.3 J/(mol K)
Rotational constants (GHz): 1.097, 0.435, 0.361

33
C10H20N2O
C 1.47 1.51 2.37
O 0.14 1.09 2.10
C 0.02 0.11 1.17
C -1.43 -0.22 0.96
C -2.18 0.93 0.31
C -1.86 1.29 -1.16
C -3.36 1.58 -1.36
C -3.64 0.70 -0.13
N 1.05 -0.37 0.60
C 0.89 -1.42 -0.40
N 2.15 -1.83 -0.98
C 2.80 -0.74 -1.68
C 3.03 -2.40 0.02
H 1.38 2.29 3.12
H 1.94 1.90 1.46
H 2.07 0.69 2.74
H -1.87 -0.44 1.94
H -1.52 -1.12 0.34
H -2.11 1.82 0.93
H -1.56 0.41 -1.72
H -1.15 2.09 -1.35
H -3.59 2.63 -1.15
H -3.82 1.30 -2.31
H -4.43 1.00 0.56
H -3.80 -0.34 -0.42
H 0.42 -2.30 0.04
H 0.25 -1.07 -1.22
H 3.10 0.07 -1.01
H 2.12 -0.34 -2.43
H 3.69 -1.12 -2.18
H 3.34 -1.67 0.78
H 2.53 -3.23 0.53
H 3.92 -2.79 -0.47

C/N=C/C(C)(C)C, C6H13N:

Frequencies (harmonic, cm-1): 74, 167, 195, 207, 220, 270, 278, 332, 346, 346, 450, 471, 565, 796, 942, 950, 952, 960, 965, 1035, 1054, 1067, 1142, 1157, 1248, 1254, 1324, 1387, 1397, 1404, 1430, 1443, 1483, 1489, 1490, 1492, 1504, 1508, 1512, 1525, 1730, 2961, 2991, 3026, 3028, 3039, 3091, 3101, 3104, 3111, 3112, 3115, 3117, 3130
Zero-point energy: 113.6 kcal/mol
Entropy at 298.15 K (vibrations below 60 cm^-1 counted as 60): 378.6 J/(mol K)
Rotational constants (GHz): 4.292, 1.541, 1.516

20
C6H13N
C -1.10 2.66 0.93
N -0.75 1.25 0.96
C -0.17 0.78 -0.07
C 0.26 -0.65 -0.21
C -0.08 -1.46 1.04
C 1.77 -0.66 -0.45
C -0.45 -1.24 -1.43
H -2.17 2.76 1.08
H -0.82 3.15 -0.00
H -0.61 3.16 1.77
H 0.05 1.42 -0.94
H 0.41 -1.04 1.92
H 0.26 -2.49 0.91
H -1.15 -1.46 1.22
H 2.11 -1.68 -0.64
H 2.03 -0.05 -1.32
H 2.31 -0.27 0.41
H -0.12 -2.26 -1.60
H -0.24 -0.66 -2.33
H -1.53 -1.25 -1.28